Deprotonation enthalpies of N#CCOCc1ccco1, calculated (gas phase, 298.15 K, from a machine-learned potential, ±0.02 eV)

ion formed: atom | deprotonation enthalpy (eV)
N#C[CH-]OCc1ccco1: C | 16.103